Reaction enthalpies from bond strengths (computed, isolated molecules, 298.15 K, bond dissociation enthalpies in kJ/mol, from a machine-learned potential, ±2 kJ/mol)

N#CC=CC=CC=O + N -> NC=CC=CC=O + C#N; broken C-C in N#CC=CC=CC=O 553.7, N-H in N 448.6; formed C-N in NC=CC=CC=O 443.5, C-H in C#N 528.3; ΔH 1002.3 - 971.8 = 30.5 kJ/mol